# Geometry (calculated, gas phase, Å, at the energy minimum)

37
C14H13N9O
H -1.421 -3.119 -1.663
C -1.200 0.974 -1.382
N 3.686 -0.960 4.344
H -3.919 -0.427 -2.886
H 1.859 2.124 1.954
H 2.593 -0.287 6.061
C 1.606 0.040 1.730
C -2.944 0.032 -2.812
N -3.260 0.113 -0.453
C -0.899 0.898 -3.767
N 1.740 0.113 4.171
C 0.509 1.839 0.315
N 1.154 -1.273 -0.673
H 0.269 1.539 2.449
N -1.655 1.004 0.957
C 0.390 -1.420 0.373
C 1.044 1.448 1.692
H 2.359 -0.136 0.965
C -0.657 -2.522 -1.202
H 0.402 2.926 0.281
H 0.561 1.684 -2.429
H -0.303 1.094 -4.647
H -1.458 -2.323 0.790
C -0.415 1.232 -2.527
H -2.523 0.034 -4.899
H 1.234 1.567 -0.451
N -0.717 -2.153 0.133
H 0.901 -2.037 -2.667
C -2.461 0.381 -1.533
C -2.168 0.292 -3.912
O 0.577 -0.938 1.611
C -0.831 1.245 -0.037
C 0.496 -1.976 -1.674
C 2.659 -0.367 4.992
N 3.410 -0.859 3.071
N 2.254 -0.215 2.995
N -2.872 0.432 0.730

Structure: c1ccc2c(CC[C@H](Oc3ncc[nH]3)n3ncnn3)nnnc2c1

25
C10H8F2N4O
F -2.122 -2.441 -3.859
C -1.246 0.656 1.777
H 0.269 -1.112 3.230
N 2.088 -0.145 3.313
H -0.881 -3.398 -2.628
C 0.973 1.872 1.864
O -1.441 -0.444 0.876
N 2.250 1.980 2.235
F 0.030 -2.547 -4.191
H 0.562 2.685 1.278
N -1.136 -1.382 -1.128
C -0.172 0.991 -2.042
C 2.736 0.959 2.939
C -0.922 -2.493 -3.229
H 0.211 1.953 -2.356
H -1.877 0.406 2.625
H -1.596 1.580 1.323
H 3.772 1.034 3.242
C 0.812 -0.221 2.936
H 0.078 -0.002 -3.945
C -1.024 -0.280 -0.383
C -0.748 -1.256 -2.389
C -0.243 -0.074 -2.919
C 0.188 0.777 2.195
N -0.561 0.903 -0.765

Structure: FC(F)c1ccnc(OCc2cncnc2)n1

24
C5H13BN2O3
C 0.434 -1.804 1.947
H -1.056 -2.137 0.587
H 2.113 1.324 -0.091
H -0.956 -0.178 2.199
H 2.219 -0.443 0.018
H 0.468 2.113 -1.276
C 0.110 -0.318 2.045
H 2.434 0.562 1.462
C 1.884 0.463 0.528
H 0.025 -2.287 2.842
C -0.488 0.598 -0.102
O -0.844 1.903 -3.702
H 0.644 0.120 2.889
H 1.515 -1.955 1.969
H -2.567 0.779 -1.324
N -0.070 -2.341 0.689
N 0.469 0.407 0.839
O -2.517 1.129 -2.234
B -1.220 1.400 -2.488
H -1.605 2.012 -4.277
C -0.056 1.167 -1.433
O -1.672 0.328 0.135
H 0.044 -3.344 0.654
H 0.691 0.503 -1.876

Structure: CN(CCN)C(=O)CB(O)O

22
C9H10O3
C 1.550 -3.086 0.142
H -1.397 -0.266 0.308
C 2.290 -2.241 -0.612
O 1.598 -1.092 -0.860
O 0.967 1.662 -1.051
C -0.573 -0.080 -0.381
O -1.133 -0.001 -1.679
H -0.538 -2.783 0.942
C 0.084 1.256 -0.014
H -1.519 2.431 -0.805
C 0.305 -2.418 0.383
H 1.850 -4.060 0.482
H 0.622 1.143 0.931
H 3.274 -2.298 -1.038
H -3.200 1.785 3.024
C 0.379 -1.219 -0.244
C -2.558 1.950 2.195
C -1.836 2.159 1.252
H -0.486 0.461 -2.225
H -0.408 3.315 0.237
C -0.943 2.373 0.118
H 1.673 1.011 -1.106

Structure: C#CC[C@H](O)[C@@H](O)c1ccco1

26
C11H13NO
C -0.052 3.025 1.585
C -1.218 -2.478 -2.477
H 0.701 -3.439 -2.429
H -1.703 -3.290 -3.000
C 0.264 0.737 1.119
H 0.565 -1.393 1.448
C 0.038 -0.376 -1.119
C 0.132 -2.562 -2.156
H 0.384 3.870 2.112
C -1.942 -1.344 -2.121
C 1.634 -0.354 2.922
C -1.318 -0.301 -1.447
H 1.920 0.597 3.346
C 0.753 -1.516 -1.480
C 0.839 -0.428 1.858
C 0.682 0.747 -0.356
H -2.991 -1.272 -2.370
H -1.535 3.959 0.937
H 2.011 -1.252 3.388
H 1.769 0.679 -0.410
H 1.804 -1.584 -1.229
N -1.123 3.033 0.907
H 0.373 1.702 -0.778
H -0.826 0.713 1.170
H -1.878 0.583 -1.171
O 0.716 1.943 1.753

Structure: C=C[C@H](Cc1ccccc1)OC=N